Computed conformers of CC(=O)c1nc(C(=O)N[C@@H]2CCC[C@@H](Cl)[C@]2(CO)C(C)C)cs1 (isolated molecules, atoms numbered as in the SMILES, hydrogens last, machine-learned potential, ±0.1 kcal/mol)

conformer  shape                                                                                                                                                                                                             relative energy (kcal/mol)
1          C1-C2-C4-N5 0°; N5-C6-C7-O8 -179°; C6-C7-N9-C10 178°; C7-N9-C10-C11 -134°; C14-C16-C17-O18 -59°; N9 on C10 equatorial; Cl15 on C14 axial; C17 on C16 equatorial; C19 on C16 axial                                 0.00
2          C1-C2-C4-N5 0°; N5-C6-C7-O8 -178°; C6-C7-N9-C10 179°; C7-N9-C10-C11 -103°; C14-C16-C17-O18 36°; N9 on C10 axial; Cl15 on C14 equatorial; C17 on C16 axial; C19 on C16 equatorial                                  1.46
3          C1-C2-C4-N5 -1°; N5-C6-C7-O8 180°; C6-C7-N9-C10 -173°; C7-N9-C10-C11 39°; C14-C16-C17-O18 -58°; N9 on C10 equatorial; Cl15 on C14 axial; C17 on C16 equatorial; C19 on C16 axial; hydrogen bond N9-H···N5 2.22 Å  3.19
4          C1-C2-C4-N5 0°; N5-C6-C7-O8 179°; C6-C7-N9-C10 -180°; C7-N9-C10-C11 66°; C14-C16-C17-O18 160°; N9 on C10 axial; Cl15 on C14 equatorial; C17 on C16 axial; C19 on C16 equatorial; hydrogen bond N9-H···N5 2.18 Å   5.14
5          C1-C2-C4-N5 1°; N5-C6-C7-O8 -180°; C6-C7-N9-C10 -175°; C7-N9-C10-C11 80°; C14-C16-C17-O18 47°; N9 on C10 axial; Cl15 on C14 equatorial; C17 on C16 axial; C19 on C16 equatorial; hydrogen bond N9-H···N5 2.21 Å   5.71